Enthalpies of homolysis of CSC(C)CCC(F)(F)F, computed (isolated molecules, 298.15 K, from a machine-learned potential, ±0.5 kcal/mol)

bond: radicals formed | enthalpy of homolysis (kcal/mol)
C-S: [CH3] (methyl radical) + CC([S])CCC(F)(F)F | 73.8
C-S: C[S] + C[CH]CCC(F)(F)F | 71.8
C-C: CS[CH]CCC(F)(F)F + [CH3] (methyl radical) | 82.6
C-C: C[CH]SC + [CH2]CC(F)(F)F | 82.9
C-C: [CH2]C(C)SC + [CH2]C(F)(F)F | 92.0
C-C: [CH2]CC(C)SC + F[C](F)F | 101.8
C-F: CSC(C)CC[C](F)F + [F] (fluorine atom) | 128.1
C-H: [CH2]SC(C)CCC(F)(F)F + [H] (hydrogen atom) | 93.6
C-H: CS[C](C)CCC(F)(F)F + [H] (hydrogen atom) | 92.1
C-H: [CH2]C(CCC(F)(F)F)SC + [H] (hydrogen atom) | 100.9
C-H: CSC(C)[CH]CC(F)(F)F + [H] (hydrogen atom) | 98.5
C-H: CSC(C)C[CH]C(F)(F)F + [H] (hydrogen atom) | 101.8